Calculated geometry and vibrations (isolated molecules, Å, at the energy minimum):

CC(=O)/C=C\C=C\CO, C7H10O2

19
CC(=O)/C=C\C=C\CO
H 1.414 0.341 -4.120
C -0.485 -0.095 0.694
H 1.691 1.919 -3.341
H 2.099 1.682 -0.757
H 1.050 1.282 1.308
C -0.997 -0.222 1.929
O -1.835 -2.055 3.256
H -1.105 -2.584 2.927
C 0.887 0.412 -2.052
H -0.551 0.314 2.761
C 1.256 1.003 -0.743
C 1.747 0.838 -3.215
H -0.913 -0.631 -0.140
C 0.651 0.769 0.438
C -2.160 -1.100 2.253
H 2.790 0.590 -3.015
O -0.037 -0.366 -2.201
H -2.527 -1.586 1.346
H -2.975 -0.512 2.673

Vibrational wavenumbers, cm⁻¹: 34, 51, 106, 124, 134, 178, 242, 295, 330, 362, 443, 462, 522, 607, 706, 766, 846, 871, 958, 984, 998, 1034, 1046, 1048, 1105, 1143, 1201, 1211, 1257, 1294, 1320, 1370, 1391, 1417, 1459, 1476, 1484, 1511, 1634, 1688, 1745, 3033, 3042, 3095, 3111, 3142, 3146, 3168, 3174, 3210, 3834
Zero-point energy: 412 kJ/mol
Entropy at 298.15 K (vibrations below 60 cm^-1 counted as 60): 421.4 J/(mol K)
Rotational constants (GHz): 4.998, 0.574, 0.532

CC(=O)N[C@@H]1CCCC[C@@H](CO[C@@H]2CC[C@@H](P(C)C)C2)N1, C16H31N2O2P

52
CC(=O)N[C@@H]1CCCC[C@@H](CO[C@@H]2CC[C@@H](P(C)C)C2)N1
H 0.909 6.160 0.467
C 1.211 -0.175 -0.766
H -1.279 -3.887 -2.712
H 2.056 1.492 2.696
C 2.266 -5.951 -0.160
P -0.049 4.866 2.290
H -2.657 -2.624 -0.300
H -2.131 -1.290 -2.996
H 2.206 -0.251 -1.216
C 1.283 1.234 1.970
H -1.518 -4.578 -1.109
C 1.486 3.187 0.635
C 0.008 -3.085 -1.220
H 1.198 -0.812 0.128
C -1.848 4.796 2.656
C 0.164 -0.671 -1.747
N 0.495 -2.050 -2.115
H -1.468 0.609 -1.262
H -2.438 4.638 1.751
H 0.148 -2.236 -3.046
H -0.083 2.309 3.285
C 1.076 -5.023 -0.165
H -3.410 -3.125 -1.797
N 1.019 -4.135 -1.189
H -2.048 3.985 3.355
H -0.076 -2.679 -0.209
H 0.266 -0.085 -2.663
H -2.163 5.727 3.126
H -3.287 -0.750 -1.804
H 1.502 3.630 -0.359
H -1.274 -0.703 -0.133
C -0.083 6.078 0.910
H -0.881 1.476 1.960
H 1.833 -3.972 -1.755
C -1.252 -0.457 -1.200
O 0.915 1.163 -0.437
H 2.264 3.662 1.240
H -0.360 7.060 1.294
H 1.122 0.159 2.032
C -2.333 -1.266 -1.920
O 0.209 -5.076 0.694
C -1.344 -3.646 -1.645
H 1.905 -6.976 -0.174
H 2.934 -5.793 -1.004
C 0.116 3.308 1.326
C 1.745 1.692 0.590
H 2.814 -5.804 0.768
H -0.795 5.787 0.135
C -2.500 -2.688 -1.381
H 2.790 1.442 0.380
C 0.005 2.049 2.229
H -0.668 3.280 0.565

Vibrational wavenumbers, cm⁻¹: 11, 13, 20, 31, 48, 66, 74, 80, 90, 104, 129, 137, 181, 193, 197, 207, 217, 223, 237, 262, 278, 297, 313, 325, 339, 350, 382, 402, 437, 452, 460, 497, 515, 529, 585, 602, 638, 676, 686, 701, 729, 765, 779, 796, 821, 829, 841, 863, 869, 874, 897, 899, 934, 948, 950, 953, 964, 977, 982, 1004, 1007, 1017, 1045, 1056, 1060, 1072, 1084, 1092, 1114, 1118, 1142, 1150, 1161, 1168, 1186, 1207, 1213, 1230, 1237, 1260, 1265, 1274, 1282, 1300, 1303, 1311, 1314, 1322, 1329, 1333, 1348, 1354, 1357, 1366, 1371, 1379, 1389, 1394, 1396, 1403, 1410, 1439, 1466, 1468, 1476, 1478, 1480, 1481, 1481, 1487, 1488, 1491, 1498, 1502, 1505, 1516, 1523, 1527, 1735, 2984, 3008, 3009, 3014, 3018, 3020, 3022, 3025, 3026, 3030, 3035, 3045, 3050, 3054, 3058, 3058, 3069, 3075, 3093, 3094, 3100, 3109, 3109, 3112, 3114, 3124, 3125, 3144, 3146, 3535, 3643
Zero-point energy: 1218 kJ/mol
Entropy at 298.15 K (vibrations below 60 cm^-1 counted as 60): 683.6 J/(mol K)
Rotational constants (GHz): 0.539, 0.105, 0.100

CC(=O)N[C@@H]1CCCC[C@H](CO[C@@H]2CC[C@H](P(C)C)C2)N1, C16H31N2O2P

52
CC(=O)N[C@@H]1CCCC[C@H](CO[C@@H]2CC[C@H](P(C)C)C2)N1
C -1.818 1.864 -1.849
H -4.055 0.769 2.592
H -4.856 0.738 1.008
C 3.508 0.037 1.832
H 3.889 1.901 0.855
H -1.049 -1.253 -2.879
C 3.714 0.862 0.569
H 1.249 -1.127 -2.933
H 2.581 0.359 2.315
H -4.210 3.124 0.321
C -3.931 0.509 1.541
H -2.568 3.802 0.300
C 0.442 -2.252 2.145
C 3.464 -1.465 1.605
C -2.272 -0.473 -1.230
H -3.358 3.472 1.839
H 4.612 0.525 0.042
H -3.096 -1.026 -1.680
H -3.750 1.125 -1.207
H 1.324 0.640 -2.819
H -1.959 -1.020 -0.340
H 0.476 -1.045 0.485
O 1.034 -3.079 2.826
N 2.627 -1.696 -0.725
H -1.210 -0.853 2.151
H 3.313 -1.966 2.561
O 0.083 -0.299 -1.450
N 1.033 -1.608 1.111
C -2.700 0.990 -0.933
H -2.229 0.742 -3.654
H -0.930 2.201 -1.308
C 1.261 -0.281 -2.231
H -1.640 -2.532 1.779
H 2.513 1.705 -1.005
H 2.426 -3.077 0.746
C -3.237 3.115 0.817
H 1.592 0.858 0.214
H -2.344 2.745 -2.211
C 2.513 0.814 -0.371
H 4.314 0.248 2.538
C -1.114 -0.382 -2.218
C 2.485 -0.370 -1.331
C -1.396 0.916 -2.969
H -3.744 -0.563 1.483
C -1.004 -1.894 2.394
H -1.235 -2.086 3.437
C 2.379 -1.990 0.666
H 4.418 -1.807 1.197
H 2.171 -2.386 -1.304
H -0.553 1.274 -3.557
H 3.341 -0.238 -2.006
P -2.502 1.432 0.843

Vibrational wavenumbers, cm⁻¹: 12, 26, 40, 56, 69, 74, 88, 104, 109, 119, 129, 150, 192, 194, 198, 206, 210, 224, 244, 266, 277, 292, 324, 330, 352, 359, 378, 399, 428, 452, 456, 515, 543, 564, 579, 629, 645, 667, 683, 702, 714, 729, 756, 778, 823, 836, 851, 862, 873, 885, 902, 904, 923, 930, 941, 955, 963, 970, 986, 998, 1004, 1008, 1022, 1041, 1053, 1065, 1065, 1089, 1102, 1108, 1134, 1138, 1151, 1168, 1202, 1212, 1231, 1238, 1257, 1267, 1277, 1285, 1287, 1302, 1311, 1315, 1322, 1329, 1341, 1346, 1351, 1354, 1366, 1375, 1379, 1384, 1393, 1401, 1403, 1419, 1423, 1430, 1466, 1468, 1475, 1480, 1481, 1481, 1483, 1488, 1490, 1497, 1498, 1501, 1503, 1512, 1538, 1550, 1729, 2966, 2979, 3014, 3016, 3018, 3021, 3023, 3025, 3028, 3033, 3036, 3040, 3041, 3048, 3055, 3058, 3068, 3072, 3085, 3100, 3104, 3107, 3109, 3110, 3114, 3118, 3123, 3126, 3158, 3562, 3566
Zero-point energy: 1219 kJ/mol
Entropy at 298.15 K (vibrations below 60 cm^-1 counted as 60): 670.0 J/(mol K)
Rotational constants (GHz): 0.371, 0.198, 0.165

CS(=O)(=O)N(C(=O)O)C(F)(F)F, C3H4F3NO4S

16
CS(=O)(=O)N(C(=O)O)C(F)(F)F
N 0.247 -0.450 0.404
O -2.164 0.356 0.449
H -0.351 2.310 -0.464
H -0.079 -1.990 -1.349
C 0.643 0.266 1.598
S -1.109 0.082 -0.452
F 1.929 0.570 1.561
H 0.293 1.344 -1.837
F 0.392 -0.417 2.696
C -0.573 1.568 -1.222
O 0.693 -2.372 -0.889
O -1.296 -0.889 -1.491
H -1.410 1.888 -1.839
O 1.823 -1.999 0.978
F -0.027 1.417 1.669
C 0.988 -1.684 0.190

Vibrational wavenumbers, cm⁻¹: 32, 64, 91, 156, 205, 214, 262, 274, 311, 342, 366, 402, 436, 451, 518, 547, 586, 620, 697, 720, 765, 772, 800, 981, 995, 1013, 1029, 1166, 1233, 1260, 1271, 1284, 1370, 1418, 1448, 1463, 1471, 1886, 3073, 3174, 3205, 3506
Zero-point energy: 250 kJ/mol
Entropy at 298.15 K (vibrations below 60 cm^-1 counted as 60): 439.6 J/(mol K)
Rotational constants (GHz): 1.125, 0.887, 0.618

CCc1ccc(CC)nc1, C9H13N

23
CCc1ccc(CC)nc1
C 0.159 0.302 1.222
C -1.111 -0.016 0.744
H 3.007 2.066 -0.883
H -1.623 -1.845 2.759
H -3.188 0.232 1.144
H -2.656 -2.215 1.384
N 1.263 0.342 0.475
C 2.855 1.583 -1.846
H 2.100 2.147 -2.394
C -2.499 -1.514 2.203
H -0.131 -0.485 -2.464
C -1.213 -0.304 -0.613
H 3.787 1.627 -2.407
H -3.363 -1.562 2.865
H 2.253 -0.349 -2.604
H -2.175 -0.554 -1.045
C 1.150 0.057 -0.828
H -2.142 0.589 2.505
C 2.410 0.137 -1.640
H 3.192 -0.411 -1.115
C -0.076 -0.266 -1.406
H 0.290 0.538 2.272
C -2.291 -0.098 1.670

Vibrational wavenumbers, cm⁻¹: 26, 46, 77, 159, 204, 229, 281, 320, 390, 397, 419, 528, 566, 652, 720, 779, 789, 798, 835, 852, 951, 984, 984, 995, 1045, 1060, 1092, 1094, 1095, 1150, 1238, 1254, 1256, 1284, 1300, 1340, 1362, 1369, 1408, 1413, 1430, 1489, 1494, 1504, 1504, 1512, 1514, 1530, 1615, 1650, 3038, 3041, 3044, 3050, 3084, 3094, 3118, 3119, 3120, 3131, 3148, 3168, 3193
Zero-point energy: 528 kJ/mol
Entropy at 298.15 K (vibrations below 60 cm^-1 counted as 60): 415.5 J/(mol K)
Rotational constants (GHz): 3.951, 0.682, 0.632

C=CC[C@@H](NC(=C)C)C(=O)O, C8H13NO2

24
C=CC[C@@H](NC(=C)C)C(=O)O
H -1.778 -1.923 2.420
H -0.652 -3.365 2.154
H 1.616 3.266 -0.752
H -1.307 0.929 -1.014
H 2.537 2.623 1.318
O -0.467 -0.300 -2.942
H 1.373 1.846 2.403
H 0.250 2.328 -1.560
H -2.309 -1.301 -1.025
H -2.401 -0.535 0.563
C 0.127 -0.463 -1.741
H 0.111 -0.719 -3.592
C -0.733 0.094 -0.614
N 0.049 0.546 0.499
C 0.941 1.603 0.323
C -1.162 -2.504 1.747
C -1.723 -0.991 -0.158
H 2.547 0.869 1.523
H 0.427 -0.214 1.045
O 1.177 -1.029 -1.601
C -1.045 -2.175 0.461
H -0.412 -2.773 -0.185
C 0.928 2.437 -0.727
C 1.907 1.750 1.457

Vibrational wavenumbers, cm⁻¹: 53, 68, 71, 84, 90, 142, 175, 217, 262, 298, 359, 387, 437, 502, 506, 550, 596, 601, 658, 691, 730, 786, 810, 837, 893, 927, 946, 948, 1016, 1024, 1031, 1070, 1073, 1126, 1155, 1210, 1267, 1272, 1312, 1329, 1339, 1369, 1413, 1421, 1455, 1460, 1487, 1489, 1502, 1539, 1693, 1705, 1822, 3036, 3049, 3087, 3099, 3105, 3143, 3148, 3161, 3170, 3238, 3258, 3568, 3765
Zero-point energy: 532 kJ/mol
Entropy at 298.15 K (vibrations below 60 cm^-1 counted as 60): 462.6 J/(mol K)
Rotational constants (GHz): 1.260, 0.909, 0.639